Conformers of COC(=O)[C@@]1(C(C)(C)C)NC[C@H](OC(F)(F)F)[C@H]1S (computed, isolated molecules, atoms numbered as in the SMILES, hydrogens last, machine-learned potential, ±0.004 eV):

conformer: shape, ΔE (eV)
1: C1-O2-C3-O4 -4°; O2-C3-C5-C6 52°; C3-C5-C6-C7 48°; C11-C12-O13-C14 96°; C12-O13-C14-F15 -54°; hydrogen bond N10-H···O4 2.03 Å, 0.000
2: C1-O2-C3-O4 -5°; O2-C3-C5-C6 42°; C3-C5-C6-C7 -74°; C11-C12-O13-C14 90°; C12-O13-C14-F15 63°; hydrogen bond N10-H···O4 2.04 Å, 0.045
3: C1-O2-C3-O4 3°; O2-C3-C5-C6 -152°; C3-C5-C6-C7 171°; C11-C12-O13-C14 87°; C12-O13-C14-F15 62°, 0.079
4: C1-O2-C3-O4 -4°; O2-C3-C5-C6 43°; C3-C5-C6-C7 -66°; C11-C12-O13-C14 154°; C12-O13-C14-F15 57°, 0.136
5: C1-O2-C3-O4 -3°; O2-C3-C5-C6 32°; C3-C5-C6-C7 168°; C11-C12-O13-C14 166°; C12-O13-C14-F15 -159°; hydrogen bond N10-H···O4 2.07 Å, 0.161